Conformers, calculated (isolated molecules, atoms numbered as in the SMILES, hydrogens last, machine-learned potential, ±0.1 kcal/mol):

N#C[C@@H](CB(O)O)C(F)(F)F

conformer	shape	energy above the lowest (kcal/mol)
1	C2-C3-C4-B5 -68°; C3-C4-B5-O6 160°; C4-B5-O6-H15 -4°; C4-B5-O7-H16 -180°; C2-C3-C8-F9 57°	0.00
2	C2-C3-C4-B5 56°; C3-C4-B5-O6 136°; C4-B5-O6-H15 177°; C4-B5-O7-H16 4°; C2-C3-C8-F9 175°	0.18
3	C2-C3-C4-B5 -163°; C3-C4-B5-O6 -145°; C4-B5-O6-H15 5°; C4-B5-O7-H16 178°; C2-C3-C8-F9 -179°	0.55

BrC1=CCC[C@@H]1[C@H]1CO1

conformer	shape	energy above the lowest (kcal/mol)
1	C5-C6-C7-C8 -122°	0.00
2	C5-C6-C7-C8 -26°	0.03
3	C5-C6-C7-C8 87°	0.52
4	C5-C6-C7-C8 93°	0.95

FC(F)(F)[C@@]1(/N=N/[C@@H]2CC[C@H]3CCCCC[C@H]3C2)CN1

conformer	shape	energy above the lowest (kcal/mol)
1	F1-C2-C5-N6 -177°; C2-C5-N6-N7 -156°; N6-N7-C8-C9 -123°; N7 on C8 equatorial; C12 on C11 equatorial; C16 on C17 axial	0.00
2	F1-C2-C5-N6 63°; C2-C5-N6-N7 -156°; N6-N7-C8-C9 -123°; N7 on C8 equatorial; C12 on C11 equatorial; C16 on C17 axial	1.32
3	F1-C2-C5-N6 63°; C2-C5-N6-N7 -156°; N6-N7-C8-C9 -135°	3.21
4	F1-C2-C5-N6 -60°; C2-C5-N6-N7 0°; N6-N7-C8-C9 -122°	5.49